**Computed reaction enthalpies from bond strengths (isolated molecules, 298.15 K, bond dissociation enthalpies in kcal/mol, from a machine-learned potential, ±0.5 kcal/mol)**

CSc1nc(C)co1 + chlorine, ClCl → CSc1nc(C)c(Cl)o1 + hydrogen chloride, Cl; broken C-H in CSc1nc(C)co1 121.6, Cl-Cl in chlorine, ClCl 57.8; formed C-Cl in CSc1nc(C)c(Cl)o1 102.3, H-Cl in hydrogen chloride, Cl 103.0; ΔH 179.4 - 205.3 = -25.9 kcal/mol

COC(=O)c1cccc(C=CCN(C)C)c1 + chloromethane, CCl → methane, C + COC(=O)c1cc(Cl)cc(C=CCN(C)C)c1; broken H-C in COC(=O)c1cccc(C=CCN(C)C)c1 112.8, C-Cl in chloromethane, CCl 83.6; formed H-C in methane, C 104.7, C-Cl in COC(=O)c1cc(Cl)cc(C=CCN(C)C)c1 96.7; ΔH 196.4 - 201.4 = -5.0 kcal/mol

CN(C)C(=O)CC(=O)O + hydrogen chloride, Cl → CN(C)C(=O)CCl + formic acid, O=CO; broken C-C in CN(C)C(=O)CC(=O)O 90.5, Cl-H in hydrogen chloride, Cl 103.0; formed C-Cl in CN(C)C(=O)CCl 78.7, C-H in formic acid, O=CO 98.4; ΔH 193.5 - 177.1 = 16.4 kcal/mol

OCc1cnc(CO)nc1 + ammonia, N → NCO + OCc1cncnc1; broken C-C in OCc1cnc(CO)nc1 100.3, N-H in ammonia, N 107.2; formed C-N in NCO 88.1, C-H in OCc1cncnc1 109.1; ΔH 207.5 - 197.2 = 10.3 kcal/mol

CC(C)c1cccc(CCl)c1 + chlorine, ClCl → hydrogen chloride, Cl + CC(CCl)c1cccc(CCl)c1; broken H-C in CC(C)c1cccc(CCl)c1 101.6, Cl-Cl in chlorine, ClCl 57.8; formed H-Cl in hydrogen chloride, Cl 103.0, C-Cl in CC(CCl)c1cccc(CCl)c1 85.1; ΔH 159.4 - 188.1 = -28.7 kcal/mol